Bonds broken and formed, computed (gas phase, 298.15 K, bond dissociation enthalpies in kJ/mol, ±2 kJ/mol)

FC(F)(F)OC=CCCl + ammonia (N) -> NC=COC(F)(F)F + chloromethane (CCl)
Broken: C-C in FC(F)(F)OC=CCCl 426, N-H in ammonia (N) 449
Formed: C-N in NC=COC(F)(F)F 442, C-H in chloromethane (CCl) 415
ΔH = 875 - 857 = 18 kJ/mol

C=CC1CC(C(C)C)OC1=O + hydrogen chloride (Cl) -> vinyl chloride (C=CCl) + CC(C)C1CCC(=O)O1
Broken: C-C in C=CC1CC(C(C)C)OC1=O 399, Cl-H in hydrogen chloride (Cl) 431
Formed: C-Cl in vinyl chloride (C=CCl) 396, C-H in CC(C)C1CCC(=O)O1 399
ΔH = 830 - 795 = 35 kJ/mol